Bond lengths and angles of C=C[C@@H]1NC(=O)[C@@H]1c1ccc(N)cc1, computed (isolated molecules, atoms numbered as in the SMILES, hydrogens last)

bond	length (Å)
C1=C2	1.332
C2-C3	1.488
C3-N4	1.466
N4-C5	1.366
C5=O6	1.203
C5-C7	1.540
C7-C8	1.497
C8:C9	1.393
C9:C10	1.390
C10:C11	1.394
C11-N12	1.397
C11:C13	1.397
C13:C14	1.386
C7-C3	1.576
C14:C8	1.396

angle	value (degrees)
C1-C2-C3	123.1
C2-C3-N4	114.9
C2-C3-C7	117.2
N4-C3-C7	86.6
C3-N4-C5	96.4
N4-C5-O6	132.7
N4-C5-C7	91.6
O6-C5-C7	135.7
C5-C7-C8	117.7
C5-C7-C3	85.4
C8-C7-C3	117.9
C7-C8-C9	122.1
C7-C8-C14	119.8
C9-C8-C14	118.1